Length of the C=O bond by substituent, computed (gas phase):

substituent,molecule,length of the C=O bond (Å)
isopropyl,CC(C)CC(=O)NCO,1.224
ethyl,CCCC(=O)NCO,1.223
fluoro,O=C(CF)NCO,1.221
benzyl,O=C(CCc1ccccc1)NCO,1.224
amino,NCC(=O)NCO,1.224
acetyl,CC(=O)CC(=O)NCO,1.224
ethynyl,C#CCC(=O)NCO,1.221
aminomethyl,NCCC(=O)NCO,1.226

substituent,molecule,length of the C=O bond (Å)
acetamido,CSCOC(=O)c1cccc(NC(C)=O)c1,1.204
ethynyl,C#Cc1cccc(C(=O)OCSC)c1,1.206
hydroxy,CSCOC(=O)c1cccc(O)c1,1.207
aminomethyl,CSCOC(=O)c1cccc(CN)c1,1.207
bromo,CSCOC(=O)c1cccc(Br)c1,1.204
hydroxymethyl,CSCOC(=O)c1cccc(CO)c1,1.207
H,CSCOC(=O)c1ccccc1,1.206
tert-butyl,CSCOC(=O)c1cccc(C(C)(C)C)c1,1.207